## Calculated bond dissociation enthalpy by substituent (gas phase, 298.15 K, machine-learned potential, ±0.02 eV)

substituent	molecule	product	bond dissociation enthalpy (eV)
hydroxymethyl	CC(C)(C)c1cscc1CO	CC(C)(C)c1[c]scc1CO + [H]	5.032
methyl	Cc1cscc1C(C)(C)C	Cc1cs[c]c1C(C)(C)C + [H]	5.041
acetyl	CC(=O)c1cscc1C(C)(C)C	CC(=O)c1cs[c]c1C(C)(C)C + [H]	5.046
acetamido	CC(=O)Nc1cscc1C(C)(C)C	CC(=O)Nc1cs[c]c1C(C)(C)C + [H]	5.056
formyl	CC(C)(C)c1cscc1C=O	CC(C)(C)c1[c]scc1C=O + [H]	5.058
nitro	CC(C)(C)c1cscc1[N+](=O)[O-]	CC(C)(C)c1[c]scc1[N+](=O)[O-] + [H]	5.059
carboxy	CC(C)(C)c1cscc1C(=O)O	CC(C)(C)c1[c]scc1C(=O)O + [H]	5.064
methoxy	COc1cscc1C(C)(C)C	COc1cs[c]c1C(C)(C)C + [H]	5.064
hydroxy	CC(C)(C)c1cscc1O	CC(C)(C)c1[c]scc1O + [H]	5.071
acetoxy	CC(=O)Oc1cscc1C(C)(C)C	CC(=O)Oc1cs[c]c1C(C)(C)C + [H]	5.073
ethynyl	C#Cc1cscc1C(C)(C)C	C#Cc1cs[c]c1C(C)(C)C + [H]	5.076
fluoro	CC(C)(C)c1cscc1F	CC(C)(C)c1[c]scc1F + [H]	5.082

substituent	molecule	product	bond dissociation enthalpy (eV)
H	CC(C)CNc1ccccc1	CC(C)CNc1[c]cccc1 + [H]	4.868
formyl	CC(C)CNc1cccc(C=O)c1	CC(C)CNc1[c]ccc(C=O)c1 + [H]	4.874
isopropyl	CC(C)CNc1cccc(C(C)C)c1	CC(C)CNc1[c]ccc(C(C)C)c1 + [H]	4.879
ethyl	CCc1cccc(NCC(C)C)c1	CCc1cc[c]c(NCC(C)C)c1 + [H]	4.880
methyl	Cc1cccc(NCC(C)C)c1	Cc1cc[c]c(NCC(C)C)c1 + [H]	4.884
tert-butyl	CC(C)CNc1cccc(C(C)(C)C)c1	CC(C)CNc1[c]ccc(C(C)(C)C)c1 + [H]	4.885
cyclopropyl	CC(C)CNc1cccc(C2CC2)c1	CC(C)CNc1[c]ccc(C2CC2)c1 + [H]	4.888
methylthio	CSc1cccc(NCC(C)C)c1	CSc1cc[c]c(NCC(C)C)c1 + [H]	4.909
benzyl	CC(C)CNc1cccc(Cc2ccccc2)c1	CC(C)CNc1[c]ccc(Cc2ccccc2)c1 + [H]	4.911
phenyl	CC(C)CNc1cccc(-c2ccccc2)c1	CC(C)CNc1[c]ccc(-c2ccccc2)c1 + [H]	4.912
methoxy	COc1cccc(NCC(C)C)c1	COc1cc[c]c(NCC(C)C)c1 + [H]	4.924
dimethylamino	CC(C)CNc1cccc(N(C)C)c1	CC(C)CNc1[c]ccc(N(C)C)c1 + [H]	4.924

substituent	molecule	product	bond dissociation enthalpy (eV)
dimethylamino	C=CCC(OC)(OC)N(C)C	C=CCC([O])(OC)N(C)C + [CH3]	3.436
methoxycarbonyl	C=CCC(OC)(OC)C(=O)OC	C=CCC([O])(OC)C(=O)OC + [CH3]	3.504
H	C=CCC(OC)OC	C=CCC([O])OC + [CH3]	3.584
methyl	C=CCC(C)(OC)OC	C=CCC(C)([O])OC + [CH3]	3.603
cyclopropyl	C=CCC(OC)(OC)C1CC1	C=CCC([O])(OC)C1CC1 + [CH3]	3.605
vinyl	C=CCC(C=C)(OC)OC	C=CCC([O])(C=C)OC + [CH3]	3.621
4-aminophenyl	C=CCC(OC)(OC)c1ccc(N)cc1	C=CCC([O])(OC)c1ccc(N)cc1 + [CH3]	3.633
4-methoxyphenyl	C=CCC(OC)(OC)c1ccc(OC)cc1	C=CCC([O])(OC)c1ccc(OC)cc1 + [CH3]	3.634
4-cyanophenyl	C=CCC(OC)(OC)c1ccc(C#N)cc1	C=CCC([O])(OC)c1ccc(C#N)cc1 + [CH3]	3.657
cyano	C=CCC(C#N)(OC)OC	C=CCC([O])(C#N)OC + [CH3]	3.740
trifluoromethoxy	C=CCC(OC)(OC)OC(F)(F)F	C=CCC([O])(OC)OC(F)(F)F + [CH3]	3.795
hydroxy	C=CCC(O)(OC)OC	C=CCC([O])(O)OC + [CH3]	3.796